A relaxed molecule: calculated positions (nm); atoms in the order of the SMILES, hydrogens last

## C=Cc1ccc(-c2ccccc2)[nH]1

{"atoms": ["C", "C", "C", "C", "C", "C", "C", "C", "C", "C", "C", "C", "N", "H", "H", "H", "H", "H", "H", "H", "H", "H", "H", "H"],
 "positions": [[0.1693, -0.3837, 0.0358], [0.1984, -0.3047, -0.0684], [0.1474, -0.1716, -0.0918], [0.1737, -0.0847, -0.1961], [0.0995, 0.0334, -0.1736], [0.0288, 0.017, -0.0558], [-0.0628, 0.107, 0.0134], [-0.09, 0.2337, -0.0398], [-0.1766, 0.3208, 0.0244], [-0.2385, 0.2837, 0.1435], [-0.2125, 0.1584, 0.1973], [-0.1256, 0.071, 0.133], [0.0596, -0.1079, -0.0081], [0.1023, -0.353, 0.1149], [0.2125, -0.4822, 0.0445], [0.2663, -0.3408, -0.1446], [0.2394, -0.1054, -0.2788], [0.0977, 0.1207, -0.2364], [-0.0426, 0.264, -0.1321], [-0.1959, 0.4181, -0.0185], [-0.3059, 0.3517, 0.1936], [-0.2597, 0.1281, 0.2898], [-0.1077, -0.0258, 0.1778], [0.0227, -0.1479, 0.0761]]}